Calculated geometry and vibrations (isolated molecules, Å, at the energy minimum):

NS(=O)(=O)CC(=O)NCOC(=O)n1nnc(F)n1, C5H7FN6O5S

Harmonic vibrations (cm^-1): 8, 39, 42, 56, 81, 97, 112, 113, 174, 192, 235, 261, 282, 305, 315, 350, 370, 408, 427, 439, 476, 496, 515, 545, 578, 646, 678, 695, 739, 750, 753, 764, 801, 871, 882, 920, 931, 959, 1006, 1059, 1098, 1112, 1133, 1183, 1200, 1224, 1242, 1264, 1274, 1291, 1313, 1394, 1413, 1431, 1445, 1449, 1503, 1575, 1595, 1620, 1789, 1874, 3084, 3122, 3173, 3196, 3513, 3542, 3663
Zero-point energy: 437 kJ/mol
Entropy at 298.15 K (vibrations below 60 cm^-1 counted as 60): 552.9 J/(mol K)
Rotational constants (GHz): 0.642, 0.228, 0.185

25
C5H7FN6O5S
N -2.08 -0.24 0.18
S -2.11 -0.74 1.72
O -1.40 0.20 2.53
O -3.44 -1.14 2.03
C -1.11 -2.22 1.69
C 0.23 -1.99 1.03
O 0.56 -2.56 0.01
N 1.03 -1.06 1.66
C 2.01 -0.41 0.87
O 1.28 0.53 0.01
C 1.91 0.92 -1.08
O 3.03 0.74 -1.41
N 0.98 1.68 -1.88
N -0.32 1.79 -1.60
N -0.83 2.52 -2.55
C 0.20 2.80 -3.36
F 0.05 3.52 -4.43
N 1.35 2.30 -2.99
H -2.98 -0.24 -0.27
H -1.47 0.54 -0.04
H -1.65 -2.98 1.13
H -1.01 -2.52 2.73
H 0.56 -0.47 2.34
H 2.70 0.16 1.48
H 2.53 -1.12 0.23

NS(=O)(=O)CC(=O)Nc1ccn(C(F)F)c1, C7H9F2N3O3S

Harmonic vibrations (cm^-1): 20, 30, 44, 72, 88, 95, 120, 140, 181, 228, 256, 300, 335, 359, 368, 419, 430, 457, 484, 521, 543, 592, 609, 629, 635, 647, 682, 706, 785, 796, 818, 829, 859, 903, 940, 973, 1003, 1021, 1080, 1092, 1102, 1134, 1145, 1191, 1211, 1262, 1277, 1297, 1344, 1377, 1386, 1410, 1439, 1452, 1476, 1530, 1592, 1617, 1638, 1747, 3078, 3143, 3162, 3249, 3285, 3305, 3550, 3571, 3668
Zero-point energy: 471 kJ/mol
Entropy at 298.15 K (vibrations below 60 cm^-1 counted as 60): 528.7 J/(mol K)
Rotational constants (GHz): 1.435, 0.179, 0.173

25
C7H9F2N3O3S
N -0.59 3.53 0.38
S -0.94 3.28 -1.20
O -2.09 2.43 -1.25
O -0.92 4.54 -1.87
C 0.45 2.35 -1.78
C 0.77 1.08 -1.02
O 1.91 0.82 -0.71
N -0.29 0.27 -0.76
C -0.21 -0.94 -0.06
C -1.34 -1.74 0.26
C -0.88 -2.84 0.94
N 0.49 -2.73 1.03
C 1.33 -3.59 1.76
F 1.12 -3.48 3.09
F 1.06 -4.88 1.45
C 0.91 -1.56 0.43
H -0.41 4.50 0.59
H -1.25 3.09 1.00
H 1.32 3.00 -1.73
H 0.22 2.13 -2.83
H -1.21 0.60 -1.01
H -2.36 -1.54 0.00
H -1.40 -3.68 1.35
H 2.37 -3.38 1.54
H 1.95 -1.27 0.40

NS(=O)(=O)CC(=O)Nc1nnn[nH]1, C3H6N6O3S

Harmonic vibrations (cm^-1): 40, 50, 89, 109, 129, 199, 212, 264, 310, 349, 377, 387, 420, 486, 532, 564, 615, 635, 655, 696, 742, 750, 800, 841, 903, 944, 977, 1008, 1046, 1083, 1086, 1128, 1149, 1198, 1254, 1273, 1284, 1357, 1420, 1438, 1464, 1569, 1595, 1653, 1753, 3078, 3163, 3533, 3542, 3640, 3657
Zero-point energy: 344 kJ/mol
Entropy at 298.15 K (vibrations below 60 cm^-1 counted as 60): 455.2 J/(mol K)
Rotational constants (GHz): 1.900, 0.371, 0.338

19
C3H6N6O3S
N 0.82 -2.29 -0.99
S 1.46 -1.90 0.46
O 2.35 -0.80 0.25
O 1.88 -3.08 1.13
C 0.07 -1.27 1.36
C -0.69 -0.13 0.71
O -1.90 -0.11 0.69
N 0.08 0.88 0.20
C -0.46 1.98 -0.43
N 0.25 2.93 -0.99
N -0.67 3.80 -1.48
N -1.87 3.41 -1.25
N -1.76 2.24 -0.57
H 0.77 -3.29 -1.13
H 1.27 -1.79 -1.75
H 0.47 -0.96 2.33
H -0.63 -2.09 1.51
H 1.09 0.78 0.19
H -2.54 1.69 -0.26

NS(=O)(=O)CC(=O)c1n[nH]cc1Cl, C5H6ClN3O3S

Harmonic vibrations (cm^-1): 26, 34, 68, 125, 168, 183, 217, 264, 268, 313, 357, 405, 443, 453, 495, 518, 576, 581, 599, 655, 664, 708, 760, 813, 830, 874, 942, 948, 1005, 1084, 1110, 1128, 1188, 1209, 1238, 1273, 1312, 1396, 1427, 1448, 1486, 1511, 1567, 1606, 1735, 3092, 3167, 3283, 3515, 3632, 3668
Zero-point energy: 337 kJ/mol
Entropy at 298.15 K (vibrations below 60 cm^-1 counted as 60): 462.8 J/(mol K)
Rotational constants (GHz): 1.243, 0.380, 0.322

19
C5H6ClN3O3S
N 1.87 -2.72 0.14
S 1.94 -1.27 0.88
O 0.90 -1.24 1.85
O 3.31 -1.06 1.22
C 1.50 -0.06 -0.35
C 0.06 -0.27 -0.77
O -0.26 -1.25 -1.42
C -0.92 0.73 -0.33
N -0.52 1.84 0.30
N -1.63 2.51 0.56
C -2.76 1.88 0.13
C -2.33 0.72 -0.47
Cl -3.33 -0.46 -1.18
H 2.65 -2.87 -0.48
H 0.98 -2.89 -0.31
H 2.17 -0.18 -1.20
H 1.66 0.91 0.12
H -1.57 3.38 1.05
H -3.74 2.29 0.27

NS(=O)(=O)CC(=O)c1ncsn1, C4H5N3O3S2

Harmonic vibrations (cm^-1): 30, 47, 63, 131, 180, 188, 256, 281, 334, 389, 457, 475, 496, 504, 519, 590, 629, 661, 692, 752, 823, 838, 862, 876, 885, 940, 951, 1060, 1101, 1178, 1205, 1250, 1277, 1366, 1420, 1431, 1453, 1484, 1602, 1757, 3096, 3171, 3234, 3528, 3644
Zero-point energy: 288 kJ/mol
Entropy at 298.15 K (vibrations below 60 cm^-1 counted as 60): 444.5 J/(mol K)
Rotational constants (GHz): 1.705, 0.432, 0.386

17
C4H5N3O3S2
N -2.46 -0.22 1.58
S -2.11 -0.21 -0.01
O -3.28 0.24 -0.69
O -1.49 -1.45 -0.31
C -0.85 1.04 -0.25
C 0.41 0.59 0.47
O 0.51 0.69 1.67
C 1.49 -0.01 -0.36
N 2.55 -0.63 0.23
C 3.34 -1.07 -0.71
S 2.75 -0.69 -2.28
N 1.43 0.06 -1.67
H -1.66 -0.42 2.16
H -2.97 0.60 1.87
H -1.21 1.97 0.17
H -0.71 1.11 -1.33
H 4.25 -1.61 -0.53

NS(=O)(=O)C[C@H](c1nnsn1)c1nnns1, C4H5N7O2S3

Harmonic vibrations (cm^-1): 18, 32, 61, 66, 80, 91, 156, 170, 240, 258, 283, 296, 316, 326, 412, 468, 505, 534, 555, 591, 598, 621, 636, 670, 684, 728, 735, 783, 806, 829, 877, 914, 940, 946, 1005, 1047, 1062, 1086, 1161, 1189, 1210, 1234, 1276, 1282, 1322, 1344, 1357, 1420, 1450, 1464, 1520, 1588, 3070, 3115, 3142, 3539, 3657
Zero-point energy: 334 kJ/mol
Entropy at 298.15 K (vibrations below 60 cm^-1 counted as 60): 516.7 J/(mol K)
Rotational constants (GHz): 0.523, 0.337, 0.235

21
C4H5N7O2S3
N -1.73 -1.03 -1.90
S -0.38 -0.17 -2.25
O 0.25 -0.76 -3.38
O -0.73 1.22 -2.21
C 0.66 -0.50 -0.85
C -0.01 -0.27 0.51
C -0.53 1.13 0.65
N 0.35 2.17 0.74
N -0.27 3.31 0.79
S -1.90 3.03 0.73
N -1.82 1.42 0.65
C 0.97 -0.63 1.59
N 1.05 -1.86 2.03
N 2.04 -1.99 2.95
N 2.69 -0.92 3.22
S 2.13 0.38 2.32
H -1.89 -1.77 -2.58
H -2.53 -0.44 -1.74
H 1.52 0.16 -0.98
H 0.98 -1.53 -0.93
H -0.85 -0.95 0.61